Calculated positions (Å), relaxed molecules. Atoms in no particular order

{"atoms": ["H", "C", "H", "H", "H", "C", "C", "C", "H", "C", "H", "H", "H", "H", "F", "C", "H", "F", "Si", "N", "H", "H", "H", "C", "F", "H"],
 "positions": [[-0.25, 1.16, -3.03], [-2.27, 0.96, 1.23], [1.04, 1.45, 0.58], [0.26, -2.19, 0.48], [2.54, 0.66, -1.77], [-0.78, 0.7, 1.39], [-0.59, 0.21, -2.63], [0.06, 1.12, 0.23], [-0.07, -2.67, -1.19], [-0.25, -1.9, -0.44], [-0.41, 1.97, -0.28], [1.44, -0.65, 1.85], [1.55, 0.88, 2.73], [-1.32, -1.88, -0.23], [-2.52, 2.28, 1.21], [2.17, -0.31, -1.43], [1.15, -0.61, 3.6], [-2.69, 0.48, 0.04], [0.34, -0.25, -1.08], [-0.42, 0.16, 2.48], [-1.66, 0.29, -2.43], [-0.45, -0.56, -3.4], [2.74, -0.58, -0.54], [1.0, -0.07, 2.67], [-3.01, 0.41, 2.17], [2.4, -1.04, -2.21]]}

Bonds of each atom but hydrogen, with their lengths:
C2: C6 1.52, F15 1.34, F18 1.35, F25 1.32
C6: C2 1.52, C8 1.49, N20 1.27
C7: H1 1.09, Si19 1.87, H21 1.09, H22 1.10
C8: H3 1.09, C6 1.49, H11 1.10, Si19 1.92
C10: H4 1.09, H9 1.09, H14 1.09, Si19 1.87
F15: C2 1.34
C16: H5 1.09, Si19 1.86, H23 1.09, H26 1.09
F18: C2 1.35
Si19: C7 1.87, C8 1.92, C10 1.87, C16 1.86
N20: C6 1.27, C24 1.45
C24: H12 1.10, H13 1.10, H17 1.09, N20 1.45
F25: C2 1.32

Double bond: C6=N20

SMILES: C/N=C(\C[Si](C)(C)C)C(F)(F)F

Atoms in the order of the SMILES: C24, N20, C6, C8, Si19, C16, C7, C10, C2, F15, F18, F25

{"atoms": ["N", "H", "H", "C", "H", "H", "H", "H", "C", "H", "H", "C", "H", "C", "C", "H", "C", "F"],
 "positions": [[0.2, 1.25, -2.78], [1.33, 0.93, -0.95], [0.05, 2.23, -2.63], [-0.03, -0.41, 3.04], [-1.23, 1.0, 1.13], [-1.63, 0.25, -1.23], [0.97, 1.16, -3.43], [-0.63, 0.46, 3.3], [-0.03, -0.64, 1.57], [0.9, -1.51, -0.92], [0.51, -1.5, 1.22], [0.5, 0.58, -1.55], [0.98, -0.28, 3.43], [-0.67, 0.17, 0.72], [-0.68, 0.06, -0.75], [-0.18, -1.34, -2.38], [0.22, -0.89, -1.49], [-0.57, -1.51, 3.7]]}

Bonds of each atom but hydrogen, with their lengths:
N1: H3 1.00, H7 1.01, C12 1.43
C4: H8 1.09, C9 1.49, H13 1.09, F18 1.39
C9: C4 1.49, H11 1.07, C14 1.34
C12: N1 1.43, H2 1.08, C15 1.52, C17 1.50
C14: H5 1.08, C9 1.34, C15 1.47
C15: H6 1.08, C12 1.52, C14 1.47, C17 1.50
C17: H10 1.08, C12 1.50, C15 1.50, H16 1.07
F18: C4 1.39

Double bond: C9=C14

SMILES: N[C@@H]1C[C@H]1/C=C/CF

Atoms in the order of the SMILES: N1, C12, C17, C15, C14, C9, C4, F18

{"atoms": ["C", "C", "O", "O", "H", "H", "H", "C", "O", "H", "H", "H", "H", "C", "H", "S", "H", "O", "H"],
 "positions": [[-0.44, -0.63, 0.79], [-1.89, -0.4, 1.21], [0.33, -0.1, 1.82], [-2.16, 0.96, 1.41], [-0.12, -2.39, 1.5], [-2.06, -0.99, 2.12], [1.42, 1.91, -1.89], [-0.15, 0.01, -0.56], [2.4, 0.2, 0.09], [-2.56, -0.76, 0.43], [-1.5, 1.28, 2.03], [1.23, 0.05, 1.47], [-0.79, -0.42, -1.33], [1.64, 0.93, -2.33], [-0.3, 1.09, -0.49], [1.56, -0.31, -1.04], [0.93, 0.68, -3.11], [-0.2, -2.02, 0.62], [2.65, 0.91, -2.72]]}

Bonds of each atom but hydrogen, with their lengths:
C1: C2 1.53, O3 1.39, C8 1.52, O18 1.42
C2: C1 1.53, O4 1.40, H6 1.10, H10 1.09
O3: C1 1.39, H12 0.98
O4: C2 1.40, H11 0.96
C8: C1 1.52, H13 1.09, H15 1.09, S16 1.80
O9: S16 1.50
C14: H7 1.10, S16 1.79, H17 1.08, H19 1.08
S16: C8 1.80, O9 1.50, C14 1.79
O18: C1 1.42, H5 0.96

Double bond: O9=S16

SMILES: C[S@@](=O)CC(O)(O)CO

Atoms in the order of the SMILES: C14, S16, O9, C8, C1, O18, O3, C2, O4

{"atoms": ["C", "H", "C", "H", "C", "C", "C", "H", "H", "H", "C", "H", "H", "C", "C", "H", "H", "O", "C", "C", "H", "H", "H", "C", "O"],
 "positions": [[1.88, -0.1, -1.27], [1.39, 1.87, -1.97], [-0.99, 2.32, -0.73], [-1.21, -2.35, 1.13], [-2.12, 2.08, -1.7], [1.09, 1.04, -1.35], [1.49, -1.18, -0.49], [0.07, -2.97, 3.19], [1.45, -1.19, 4.04], [-1.45, 2.53, 0.24], [-0.12, -2.27, 1.11], [-1.43, 0.06, 0.69], [0.24, -3.21, 0.68], [1.14, -1.19, 3.01], [0.29, -1.13, 0.23], [-2.49, 2.11, -3.53], [2.81, -0.15, -1.83], [-3.21, 1.66, -1.42], [-0.5, 0.02, 0.14], [-0.11, 1.1, -0.64], [-0.42, 3.18, -1.06], [1.46, -0.36, 2.39], [2.11, -2.06, -0.42], [0.38, -2.17, 2.53], [-1.74, 2.34, -2.97]]}

Bonds of each atom but hydrogen, with their lengths:
C1: C6 1.39, C7 1.39, H17 1.09
C3: C5 1.51, H10 1.09, C20 1.51, H21 1.08
C5: C3 1.51, O18 1.20, O25 1.35
C6: C1 1.39, H2 1.08, C20 1.40
C7: C1 1.39, C15 1.40, H23 1.08
C11: H4 1.09, H13 1.09, C15 1.50, C24 1.51
C14: H9 1.08, H22 1.08, C24 1.33
C15: C7 1.40, C11 1.50, C19 1.40
O18: C5 1.20
C19: H12 1.08, C15 1.40, C20 1.39
C20: C3 1.51, C6 1.40, C19 1.39
C24: H8 1.08, C11 1.51, C14 1.33
O25: C5 1.35, H16 0.96

Double bonds: C5=O18, C14=C24
Aromatic bonds: C1:C6, C1:C7, C6:C20, C7:C15, C15:C19, C19:C20

SMILES: C=CCc1cccc(CC(=O)O)c1

Atoms in the order of the SMILES: C14, C24, C11, C15, C7, C1, C6, C20, C3, C5, O18, O25, C19

{"atoms": ["H", "O", "C", "H", "C", "H", "C", "C", "H", "H", "H", "C", "H", "H", "C", "H", "C", "H", "N", "C", "H", "H", "H"],
 "positions": [[2.11, -0.61, -0.65], [0.28, 0.94, -1.88], [-0.56, 0.41, -1.16], [2.54, -2.27, -1.02], [0.49, -1.77, -1.45], [-1.16, -1.29, -0.21], [-0.2, 1.8, 1.52], [1.52, -2.03, 0.79], [0.24, 2.61, 2.1], [-1.83, 2.97, 0.74], [-0.8, 1.19, 2.19], [-1.64, 1.21, -0.47], [-2.28, 1.63, -1.26], [-2.26, 0.56, 0.15], [-1.03, 2.33, 0.36], [1.07, -2.61, 2.94], [1.76, -1.64, -0.6], [0.62, 1.17, 1.16], [-0.58, -0.94, -0.96], [1.27, -2.34, 1.93], [0.15, -2.8, -1.46], [0.71, -1.46, -2.47], [-0.41, 2.94, -0.29]]}

Bonds of each atom but hydrogen, with their lengths:
O2: C3 1.23
C3: O2 1.23, C12 1.51, N19 1.36
C5: C17 1.53, N19 1.44, H21 1.08, H22 1.09
C7: H9 1.09, H11 1.09, C15 1.52, H18 1.09
C8: C17 1.46, C20 1.21
C12: C3 1.51, H13 1.10, H14 1.09, C15 1.52
C15: C7 1.52, H10 1.09, C12 1.52, H23 1.09
C17: H1 1.09, H4 1.09, C5 1.53, C8 1.46
N19: C3 1.36, C5 1.44, H6 1.01
C20: C8 1.21, H16 1.06

Double bond: O2=C3
Triple bond: C8#C20

SMILES: C#CCCNC(=O)CCC

Atoms in the order of the SMILES: C20, C8, C17, C5, N19, C3, O2, C12, C15, C7

{"atoms": ["H", "C", "C", "F", "F", "N", "H", "C", "H", "C", "C", "C", "F", "C", "S", "C", "H", "H", "C", "O", "N"],
 "positions": [[-3.27, 2.5, -1.74], [-3.01, 1.62, -1.17], [-1.69, 1.23, -0.86], [2.62, 2.0, 0.15], [2.71, 0.85, -1.67], [0.73, -0.06, 0.08], [-0.8, 1.76, -1.16], [-3.94, 0.75, -0.66], [0.31, -3.26, 2.07], [0.46, -2.35, 1.5], [-1.64, 0.07, -0.13], [-0.46, -0.62, 0.37], [4.49, 1.17, -0.51], [1.78, -0.69, 0.53], [-3.21, -0.54, 0.19], [1.73, -1.87, 1.26], [-5.01, 0.8, -0.75], [2.63, -2.36, 1.61], [3.19, 0.95, -0.44], [3.03, -0.2, 0.28], [-0.65, -1.74, 1.06]]}

Bonds of each atom but hydrogen, with their lengths:
C2: H1 1.08, C3 1.41, C8 1.37
C3: C2 1.41, H7 1.08, C11 1.37
F4: C19 1.33
F5: C19 1.32
N6: C12 1.35, C14 1.30
C8: C2 1.37, S15 1.71, H17 1.07
C10: H9 1.08, C16 1.38, N21 1.34
C11: C3 1.37, C12 1.46, S15 1.71
C12: N6 1.35, C11 1.46, N21 1.33
F13: C19 1.32
C14: N6 1.30, C16 1.39, O20 1.37
S15: C8 1.71, C11 1.71
C16: C10 1.38, C14 1.39, H18 1.08
C19: F4 1.33, F5 1.32, F13 1.32, O20 1.37
O20: C14 1.37, C19 1.37
N21: C10 1.34, C12 1.33

Aromatic bonds: C2:C3, C2:C8, C3:C11, N6:C12, N6:C14, C8:S15, C10:C16, C10:N21, C11:S15, C12:N21, C14:C16

SMILES: FC(F)(F)Oc1ccnc(-c2cccs2)n1

Atoms in the order of the SMILES: F13, C19, F4, F5, O20, C14, C16, C10, N21, C12, C11, C3, C2, C8, S15, N6

{"atoms": ["H", "C", "F", "C", "H", "H", "C", "H", "H", "H", "O", "H", "H", "N", "H", "H", "C", "H", "H", "H", "C", "H", "C", "C", "C"],
 "positions": [[-2.39, 0.51, 1.4], [2.04, 1.89, 1.92], [-1.01, -3.14, -3.26], [-1.87, -0.27, 0.84], [0.31, 0.72, 2.62], [-1.03, -2.24, -0.84], [0.79, 1.09, 1.72], [-1.44, -0.97, 1.56], [2.51, -0.28, 2.0], [0.68, -2.23, -2.66], [0.61, 0.24, -1.71], [-0.88, 2.2, 0.96], [2.33, 0.39, 0.31], [-0.85, 0.36, 0.02], [-2.6, -0.79, 0.23], [0.43, 1.96, -0.2], [-0.14, 1.49, 0.6], [-2.09, -1.26, -1.83], [-0.4, -1.26, -3.66], [2.22, 2.71, 1.24], [-0.35, -1.98, -2.85], [2.38, 2.05, 2.93], [-0.35, -0.22, -1.1], [-1.04, -1.47, -1.61], [2.12, 0.5, 1.36]]}

Bonds of each atom but hydrogen, with their lengths:
C2: C7 1.50, H20 1.08, H22 1.08, C25 1.50
F3: C21 1.40
C4: H1 1.09, H8 1.09, N14 1.45, H15 1.08
C7: C2 1.50, H5 1.09, C17 1.51, C25 1.50
O11: C23 1.23
N14: C4 1.45, C17 1.46, C23 1.36
C17: C7 1.51, H12 1.09, N14 1.46, H16 1.09
C21: F3 1.40, H10 1.08, H19 1.08, C24 1.51
C23: O11 1.23, N14 1.36, C24 1.52
C24: H6 1.09, H18 1.09, C21 1.51, C23 1.52
C25: C2 1.50, C7 1.50, H9 1.08, H13 1.08

Double bond: O11=C23

SMILES: CN(CC1CC1)C(=O)CCF

Atoms in the order of the SMILES: C4, N14, C17, C7, C2, C25, C23, O11, C24, C21, F3

{"atoms": ["H", "H", "H", "C", "C", "C", "O", "C", "H", "C", "H", "H", "H", "H", "H", "O", "C", "H", "N", "N"],
 "positions": [[1.27, 1.0, 0.52], [0.15, -1.37, 2.22], [-1.66, 0.59, 1.03], [0.24, -2.01, -0.28], [0.84, 1.14, -0.46], [0.23, -0.07, -1.09], [0.33, -3.1, 0.23], [-1.26, -0.42, 1.1], [-0.43, -0.03, 2.93], [-0.82, -0.88, -0.27], [-2.09, -1.07, 1.42], [2.01, -1.44, -1.4], [-0.41, 2.56, -1.59], [-1.68, -1.14, -0.88], [-0.1, 0.19, -2.1], [1.61, 1.96, -1.35], [0.37, 2.47, -0.85], [0.47, 3.29, -0.16], [-0.14, -0.42, 2.04], [1.07, -1.27, -1.06]]}

Bonds of each atom but hydrogen, with their lengths:
C4: O7 1.21, C10 1.55, N20 1.36
C5: H1 1.08, C6 1.49, O16 1.43, C17 1.46
C6: C5 1.49, C10 1.56, H15 1.09, N20 1.47
O7: C4 1.21
C8: H3 1.09, C10 1.51, H11 1.10, N19 1.46
C10: C4 1.55, C6 1.56, C8 1.51, H14 1.09
O16: C5 1.43, C17 1.43
C17: C5 1.46, H13 1.08, O16 1.43, H18 1.08
N19: H2 1.01, C8 1.46, H9 1.01
N20: C4 1.36, C6 1.47, H12 1.01

Double bond: C4=O7

SMILES: NC[C@@H]1C(=O)N[C@@H]1[C@@H]1CO1

Atoms in the order of the SMILES: N19, C8, C10, C4, O7, N20, C6, C5, C17, O16